**Conformers (computed, isolated molecules, atoms numbered as in the SMILES, hydrogens last, ±0.1 kcal/mol)**

C[C@H](OC(F)(F)c1cc(S)ns1)N(O)[Si](C)(C)C:

| conformer | shape | relative energy (kcal/mol) |
| --- | --- | --- |
| 1 | C1-C2-O3-C4 -173°; C2-O3-C4-F5 -166°; O3-C4-C7-C8 -53°; C8-C9-S10-H24 -3°; C1-C2-N13-O14 49° | 0.00 |
| 2 | C1-C2-O3-C4 169°; C2-O3-C4-F5 -49°; O3-C4-C7-C8 -138°; C8-C9-S10-H24 -6°; C1-C2-N13-O14 41° | 0.04 |
| 3 | C1-C2-O3-C4 125°; C2-O3-C4-F5 -66°; O3-C4-C7-C8 48°; C8-C9-S10-H24 -178°; C1-C2-N13-O14 45° | 0.47 |
| 4 | C1-C2-O3-C4 107°; C2-O3-C4-F5 -52°; O3-C4-C7-C8 -167°; C8-C9-S10-H24 -180°; C1-C2-N13-O14 -163° | 1.42 |
| 5 | C1-C2-O3-C4 107°; C2-O3-C4-F5 -53°; O3-C4-C7-C8 37°; C8-C9-S10-H24 -180°; C1-C2-N13-O14 -165° | 2.14 |

N#Cc1ccc(/C=C/[C@H](O)Cl)cc1:

| conformer | shape | relative energy (kcal/mol) |
| --- | --- | --- |
| 1 | C5-C6-C7-C8 -13°; C7-C8-C9-O10 -1°; C8-C9-O10-H19 178° | 0.00 |
| 2 | C5-C6-C7-C8 1°; C7-C8-C9-O10 -128°; C8-C9-O10-H19 -178° | 0.28 |
| 3 | C5-C6-C7-C8 -5°; C7-C8-C9-O10 -121°; C8-C9-O10-H19 -56° | 0.93 |

N#Cc1ccc(/C=C\[C@H](O)Cl)cc1:

| conformer | shape | relative energy (kcal/mol) |
| --- | --- | --- |
| 1 | C5-C6-C7-C8 -40°; C7-C8-C9-O10 -139°; C8-C9-O10-H19 179° | 0.00 |
| 2 | C5-C6-C7-C8 50°; C7-C8-C9-O10 28°; C8-C9-O10-H19 -50° | 2.38 |
| 3 | C5-C6-C7-C8 149°; C7-C8-C9-O10 -36°; C8-C9-O10-H19 -46° | 3.38 |
| 4 | C5-C6-C7-C8 -40°; C7-C8-C9-O10 -135°; C8-C9-O10-H19 57° | 3.53 |
| 5 | C5-C6-C7-C8 -55°; C7-C8-C9-O10 -6°; C8-C9-O10-H19 -50° | 3.56 |